Conformers, computed (gas phase, atoms numbered as in the SMILES, hydrogens last, machine-learned potential, ±0.1 kcal/mol)

N[C@@H](C(=O)NC[C@H]1CO1)c1ccc(Cl)cc1:

| conformer | shape | relative energy (kcal/mol) |
| --- | --- | --- |
| 1 | H17-N1-C2-C3 35°; N1-C2-C3-O4 -29°; C2-C3-N5-C6 -179°; C3-N5-C6-C7 123°; N5-C6-C7-C8 -30° | 0.00 |
| 2 | H17-N1-C2-C3 -31°; N1-C2-C3-O4 30°; C2-C3-N5-C6 -165°; C3-N5-C6-C7 108°; N5-C6-C7-C8 -30° | 0.03 |
| 3 | H17-N1-C2-C3 -170°; N1-C2-C3-O4 -159°; C2-C3-N5-C6 172°; C3-N5-C6-C7 -81°; N5-C6-C7-C8 94° | 0.44 |
| 4 | H17-N1-C2-C3 38°; N1-C2-C3-O4 -37°; C2-C3-N5-C6 173°; C3-N5-C6-C7 -86°; N5-C6-C7-C8 -142° | 0.83 |
| 5 | H17-N1-C2-C3 37°; N1-C2-C3-O4 -34°; C2-C3-N5-C6 178°; C3-N5-C6-C7 -83°; N5-C6-C7-C8 96° | 1.50 |

N[C@@H](C(=O)NC[C@@H]1CO1)c1ccccc1:

| conformer | shape | relative energy (kcal/mol) |
| --- | --- | --- |
| 1 | H16-N1-C2-C3 73°; N1-C2-C3-O4 -156°; C2-C3-N5-C6 -179°; C3-N5-C6-C7 87°; N5-C6-C7-C8 144° | 0.00 |
| 2 | H16-N1-C2-C3 39°; N1-C2-C3-O4 -37°; C2-C3-N5-C6 174°; C3-N5-C6-C7 -100°; N5-C6-C7-C8 27° | 0.12 |
| 3 | H16-N1-C2-C3 157°; N1-C2-C3-O4 -36°; C2-C3-N5-C6 178°; C3-N5-C6-C7 82°; N5-C6-C7-C8 -95° | 0.92 |
| 4 | H16-N1-C2-C3 -150°; N1-C2-C3-O4 28°; C2-C3-N5-C6 -166°; C3-N5-C6-C7 90°; N5-C6-C7-C8 142° | 1.41 |
| 5 | H16-N1-C2-C3 156°; N1-C2-C3-O4 173°; C2-C3-N5-C6 -172°; C3-N5-C6-C7 85°; N5-C6-C7-C8 144° | 1.42 |